Conformers (computed, isolated molecules, atoms numbered as in the SMILES, hydrogens last, machine-learned potential, ±0.4 kJ/mol):

COC(=O)[C@H]1CCCC[C@H]2N[C@H]3N[C@H](C(C)C)S[C@@H]3[C@@H]21

conformer: shape, relative energy (kJ/mol)
1: C1-O2-C3-O4 4°; O2-C3-C5-C6 -92°; N13-C14-C15-C16 60°, 0.0
2: C1-O2-C3-O4 -3°; O2-C3-C5-C6 91°; N13-C14-C15-C16 -53°, 1.2
3: C1-O2-C3-O4 4°; O2-C3-C5-C6 -92°; N13-C14-C15-C16 -54°, 3.0
4: C1-O2-C3-O4 0°; O2-C3-C5-C6 86°; N13-C14-C15-C16 61°, 7.0
5: C1-O2-C3-O4 -3°; O2-C3-C5-C6 93°; N13-C14-C15-C16 63°, 9.8

COC(=O)[C@H]1CCCC[C@H]2N[C@H]3N[C@@H](C(C)C)S[C@H]3[C@H]21

1: C1-O2-C3-O4 1°; O2-C3-C5-C6 63°; N13-C14-C15-C16 55°; hydrogen bond N13-H···O4 2.12 Å, 0.0
2: C1-O2-C3-O4 -1°; O2-C3-C5-C6 65°; N13-C14-C15-C16 175°; hydrogen bond N13-H···O4 2.08 Å, 0.0
3: C1-O2-C3-O4 1°; O2-C3-C5-C6 61°; N13-C14-C15-C16 -58°, 15.7
4: C1-O2-C3-O4 -1°; O2-C3-C5-C6 156°; N13-C14-C15-C16 -57°, 17.9
5: C1-O2-C3-O4 4°; O2-C3-C5-C6 -5°; N13-C14-C15-C16 -179°, 19.5

C#CNC(=O)c1nc(C#Cc2ccn(B(O)O)c2)oc1C(=O)O

1: C2-N3-C4-O5 0°; N3-C4-C6-N7 -11°; C13-N14-B15-O16 1°; N14-B15-O16-H28 1°; N14-B15-O17-H29 -180°, 0.0
2: C2-N3-C4-O5 -1°; N3-C4-C6-N7 -11°; C13-N14-B15-O16 0°; N14-B15-O16-H28 -180°; N14-B15-O17-H29 -180°, 0.1
3: C2-N3-C4-O5 -1°; N3-C4-C6-N7 -9°; C13-N14-B15-O16 0°; N14-B15-O16-H28 -180°; N14-B15-O17-H29 179°, 0.1